Computed geometry (gas phase, Å, at the energy minimum):

30
C11H14N2O2S
H -0.13 -1.13 -2.44
H -3.16 2.06 1.97
N -4.01 -1.68 2.11
H 3.26 1.49 0.64
C 0.66 -1.21 -1.70
C -3.38 1.00 2.00
H 2.78 -1.68 -1.75
O -0.72 -0.45 0.04
C 2.61 1.22 -0.20
S 2.66 0.39 -2.90
C 0.48 -0.08 -0.70
H 4.13 1.70 -1.64
H 0.52 -2.16 -1.18
C -4.49 0.50 2.67
H 1.97 -1.83 -3.29
O -1.03 1.72 0.59
H 2.17 -0.80 0.46
C -2.57 0.09 1.36
C -1.36 0.56 0.63
H -2.35 -2.02 0.98
H 1.22 0.46 1.22
H 0.27 0.85 -1.21
C 1.64 0.14 0.27
H -5.18 1.15 3.19
H 2.03 2.11 -0.45
C -2.94 -1.25 1.45
H 4.17 0.03 -1.10
C 3.51 0.85 -1.37
N -4.80 -0.80 2.73
C 2.02 -1.23 -2.39
SMILES: O=C(O[C@H]1CCCSCC1)c1ccnnc1

27
C10H15NSi
C 0.89 1.51 1.28
C -1.50 0.76 0.99
C 2.07 1.51 2.02
H 0.84 2.04 0.34
H -1.53 -1.98 0.81
H -2.82 -0.79 -0.84
C -0.05 0.34 -2.34
H -2.36 0.75 1.67
C -0.23 0.83 1.77
N 2.22 0.88 3.19
H 0.05 -0.62 -4.39
Si -1.56 -0.79 -0.08
H 0.61 1.17 -2.12
C -0.17 -1.81 -2.47
H -1.61 1.63 0.35
H -1.19 -2.05 -2.76
C -0.14 -0.81 -1.28
C 1.14 0.23 3.65
H -1.04 0.72 -2.59
H 0.82 -0.89 -0.76
C -0.08 0.18 2.99
C 0.42 -0.71 -3.37
H -0.90 -0.37 3.43
H 0.39 -2.74 -2.36
H 2.94 2.04 1.65
H 1.51 -0.76 -3.39
H 1.27 -0.27 4.60
SMILES: c1cc(C[SiH2]C2CCC2)ccn1